## Bond dissociation enthalpy by substituent, calculated (gas phase, 298.15 K, ±1.8 kJ/mol)

substituent	molecule	product	bond dissociation enthalpy (kJ/mol)
dimethylphosphino	CP(C)CCCS(C)=O	[CH2]CP(C)C + [CH2]S(C)=O	369
H	CCCS(C)=O	[CH2]C + [CH2]S(C)=O	373
methyl	CCCCS(C)=O	[CH2]CC + [CH2]S(C)=O	375
cyclopropyl	CS(=O)CCCC1CC1	[CH2]S(C)=O + [CH2]CC1CC1	376
phenyl	CS(=O)CCCc1ccccc1	[CH2]S(C)=O + [CH2]Cc1ccccc1	381
4-methoxyphenyl	COc1ccc(CCCS(C)=O)cc1	[CH2]Cc1ccc(OC)cc1 + [CH2]S(C)=O	382
4-aminophenyl	CS(=O)CCCc1ccc(N)cc1	[CH2]S(C)=O + [CH2]Cc1ccc(N)cc1	382
4-chlorophenyl	CS(=O)CCCc1ccc(Cl)cc1	[CH2]S(C)=O + [CH2]Cc1ccc(Cl)cc1	382
methoxy	COCCCS(C)=O	[CH2]COC + [CH2]S(C)=O	382
cyano	CS(=O)CCCC#N	[CH2]S(C)=O + [CH2]CC#N	382
acetyl	CC(=O)CCCS(C)=O	[CH2]CC(C)=O + [CH2]S(C)=O	383
hydroxy	CS(=O)CCCO	[CH2]S(C)=O + [CH2]CO	392